**Computed conformers of N[C@H]1CC[C@H](C=O)C1 (isolated molecules, atoms numbered as in the SMILES, hydrogens last, ±0.004 eV)**

conformer: shape, ΔE (eV)
1: H9-N1-C2-C3 68°; C4-C5-C6-O7 -113°, 0.000
2: H9-N1-C2-C3 61°; C4-C5-C6-O7 0°, 0.040
3: H9-N1-C2-C3 65°; C4-C5-C6-O7 -121°, 0.042
4: H9-N1-C2-C3 -54°; C4-C5-C6-O7 -119°, 0.071
5: H9-N1-C2-C3 -57°; C4-C5-C6-O7 1°, 0.083